Reaction enthalpies from bond strengths, calculated (isolated molecules, 298.15 K, bond dissociation enthalpies in kcal/mol, ±0.5 kcal/mol)

O=[N+]([O-])C1CCC1 (nitrocyclobutane) + BrBr (bromine) -> Br (hydrogen bromide) + O=[N+]([O-])C1CCC1Br: ΔH -11.6 kcal/mol
  broken: H-C in O=[N+]([O-])C1CCC1 (nitrocyclobutane) 101.2, Br-Br in BrBr (bromine) 46.0
  formed: H-Br in Br (hydrogen bromide) 87.2, C-Br in O=[N+]([O-])C1CCC1Br 71.6